# Conformers of C#Cc1cccc(NC(C)=O)n1 (computed, isolated molecules, atoms numbered as in the SMILES, hydrogens last, machine-learned potential, ±0.1 kcal/mol)

conformer: shape, energy above the lowest (kcal/mol)
1: C6-C7-N8-C9 0°; C7-N8-C9-C10 -179°, 0.00
2: C6-C7-N8-C9 180°; C7-N8-C9-C10 0°, 3.67
3: C6-C7-N8-C9 0°; C7-N8-C9-C10 0°, 5.12